Calculated positions (Å), a relaxed molecule. Atoms in the order of the SMILES, hydrogens last

S/C=C\OCCCl:

Bonds of each atom but hydrogen, with their lengths:
S1: C2 1.74, H8 1.34
C2: S1 1.74, C3 1.33, H9 1.08
C3: C2 1.33, O4 1.36, H10 1.09
O4: C3 1.36, C5 1.42
C5: O4 1.42, C6 1.52, H11 1.08, H12 1.09
C6: C5 1.52, Cl7 1.78, H13 1.09, H14 1.08
Cl7: C6 1.78

Angles: S1–C2–C3 126°, C2–C3–O4 122°, C3–O4–C5 115°, O4–C5–C6 110°, C5–C6–Cl7 109°

14
S/C=C\OCCCl
S 2.84 1.43 0.68
C 1.39 1.00 1.55
C 0.47 0.12 1.15
O 0.61 -0.58 -0.01
C -0.60 -1.09 -0.54
C -1.37 0.01 -1.25
Cl -2.89 -0.66 -1.89
H 2.66 0.56 -0.32
H 1.26 1.50 2.50
H -0.41 -0.10 1.75
H -0.34 -1.88 -1.23
H -1.21 -1.52 0.26
H -1.62 0.82 -0.57
H -0.80 0.40 -2.08